**Computed reaction energies (isolated molecules, 298.15 K, ±3 kJ/mol)**

reaction	heat of reaction (kJ/mol)
C#Cc1ccncc1N(C)C + ClCl (chlorine) -> C#Cc1ccncc1N(C)CCl + Cl (hydrogen chloride)	-139
C#Cc1ccncc1N(C)C + ClCl (chlorine) -> C#Cc1ccnc(Cl)c1N(C)C + Cl (hydrogen chloride)	-112
CS(=O)(=O)C1CCCCC1=O + ClCl (chlorine) -> CS(=O)(=O)C1CCC(Cl)CC1=O + Cl (hydrogen chloride)	-131
CS(=O)(=O)C1CCCCC1=O + C#N (hydrogen cyanide) -> CS(=O)(=O)C1CCCCC1(O)C#N	-61
COC(=O)c1coc(Br)n1 + Cl (hydrogen chloride) -> COC(=O)c1coc(Cl)n1 + Br (hydrogen bromide)	2
COC(=O)c1coc(Br)n1 + O (water) -> CO (methanol) + O=C(O)c1coc(Br)n1	20